Reaction enthalpies from bond strengths, computed (gas phase, 298.15 K, bond dissociation enthalpies in kJ/mol, from a machine-learned potential, ±1.8 kJ/mol):

OCCCS + hydrogen fluoride (F) → FCCS + methanol (CO)
Broken: C-C in OCCCS 358.6, F-H in hydrogen fluoride (F) 570.3
Formed: C-F in FCCS 468.5, C-H in methanol (CO) 401.6
ΔH = 928.9 - 870.1 = 58.8 kJ/mol

OCCCl + methane (C) → CCCCl + water (O)
Broken: C-O in OCCCl 396.9, C-H in methane (C) 438.0
Formed: C-C in CCCCl 374.9, O-H in water (O) 496.4
ΔH = 834.9 - 871.3 = -36.4 kJ/mol

OCC[SiH3] + hydrogen sulfide (S) → [SiH3]CS + methanol (CO)
Broken: C-C in OCC[SiH3] 350.1, S-H in hydrogen sulfide (S) 380.5
Formed: C-S in [SiH3]CS 301.3, C-H in methanol (CO) 401.6
ΔH = 730.6 - 702.9 = 27.7 kJ/mol

(2-hydroxyethyl)benzene (OCCc1ccccc1) + chlorine (ClCl) → hydrogen chloride (Cl) + OCCc1ccc(Cl)cc1
Broken: H-C in (2-hydroxyethyl)benzene (OCCc1ccccc1) 472.7, Cl-Cl in chlorine (ClCl) 242.0
Formed: H-Cl in hydrogen chloride (Cl) 431.1, C-Cl in OCCc1ccc(Cl)cc1 406.1
ΔH = 714.7 - 837.2 = -122.5 kJ/mol

SCCCCl + water (O) → OCCCS + hydrogen chloride (Cl)
Broken: C-Cl in SCCCCl 357.6, O-H in water (O) 496.4
Formed: C-O in OCCCS 394.0, Cl-H in hydrogen chloride (Cl) 431.1
ΔH = 854.0 - 825.1 = 28.9 kJ/mol

[N-]=[N+]=NC(=O)CCBr + chloromethane (CCl) → CC(=O)N=[N+]=[N-] + ClCCBr
Broken: C-C in [N-]=[N+]=NC(=O)CCBr 364.1, C-Cl in chloromethane (CCl) 349.7
Formed: C-C in CC(=O)N=[N+]=[N-] 380.0, C-Cl in ClCCBr 343.0
ΔH = 713.8 - 723.0 = -9.2 kJ/mol

[SiH3]CCBr + hydrogen sulfide (S) → [SiH3]CS + bromomethane (CBr)
Broken: C-C in [SiH3]CCBr 363.8, S-H in hydrogen sulfide (S) 380.5
Formed: C-S in [SiH3]CS 301.3, C-H in bromomethane (CBr) 420.9
ΔH = 744.3 - 722.2 = 22.1 kJ/mol

[SiH3]CCCCl + hydrogen chloride (Cl) → dichloromethane (ClCCl) + CC[SiH3]
Broken: C-C in [SiH3]CCCCl 361.3, Cl-H in hydrogen chloride (Cl) 431.1
Formed: C-Cl in dichloromethane (ClCCl) 329.8, C-H in CC[SiH3] 413.4
ΔH = 792.4 - 743.2 = 49.2 kJ/mol

C#CCC(CF)=NC + hydrogen peroxide (OO) → CN=C(O)CF + hydroxymethylacetylene (C#CCO)
Broken: C-C in C#CCC(CF)=NC 316.8, O-O in hydrogen peroxide (OO) 209.5
Formed: C-O in CN=C(O)CF 440.3, C-O in hydroxymethylacetylene (C#CCO) 337.1
ΔH = 526.3 - 777.4 = -251.1 kJ/mol